## Reaction enthalpies from bond strengths, calculated (isolated molecules, 298.15 K, bond dissociation enthalpies in kJ/mol, ±2 kJ/mol)

C=CC(OC#N)c1ccc(Cl)cc1 + C → C=CC(C)c1ccc(Cl)cc1 + N#CO: ΔH -15.9 kJ/mol
  broken: C-O in C=CC(OC#N)c1ccc(Cl)cc1 186.5, C-H in C 438.0
  formed: C-C in C=CC(C)c1ccc(Cl)cc1 281.0, O-H in N#CO 359.4

O=C(CF)OCF + C → CC(=O)OCF + CF: ΔH -1.8 kJ/mol
  broken: C-C in O=C(CF)OCF 379.3, C-H in C 438.0
  formed: C-C in CC(=O)OCF 396.4, C-H in CF 422.7

C=CC1CC(c2ccccc2)C(=O)O1 + ClCl → O=C1OC(Cl)CC1c1ccccc1 + C=CCl: ΔH -87.3 kJ/mol
  broken: C-C in C=CC1CC(c2ccccc2)C(=O)O1 417.0, Cl-Cl in ClCl 242.0
  formed: C-Cl in O=C1OC(Cl)CC1c1ccccc1 350.3, C-Cl in C=CCl 396.0